Conformers (computed, isolated molecules, atoms numbered as in the SMILES, hydrogens last, ±0.1 kcal/mol)

**CC/C=C/[C@H](C=O)OC(C)=O**

{"conformer": "1", "shape": "C1-C2-C3-C4 -1°; C3-C4-C5-C6 -111°; C4-C5-C6-O7 -110°; C4-C5-O8-C9 -170°; C5-O8-C9-C10 -173°", "delta_e_kcal_per_mol": 0.00}
{"conformer": "2", "shape": "C1-C2-C3-C4 -118°; C3-C4-C5-C6 -108°; C4-C5-C6-O7 -111°; C4-C5-O8-C9 -170°; C5-O8-C9-C10 -173°", "delta_e_kcal_per_mol": 0.04}
{"conformer": "3", "shape": "C1-C2-C3-C4 118°; C3-C4-C5-C6 -110°; C4-C5-C6-O7 -110°; C4-C5-O8-C9 -170°; C5-O8-C9-C10 -175°", "delta_e_kcal_per_mol": 0.04}
{"conformer": "4", "shape": "C1-C2-C3-C4 -121°; C3-C4-C5-C6 -112°; C4-C5-C6-O7 -110°; C4-C5-O8-C9 -170°; C5-O8-C9-C10 -174°", "delta_e_kcal_per_mol": 0.04}
{"conformer": "5", "shape": "C1-C2-C3-C4 -121°; C3-C4-C5-C6 116°; C4-C5-C6-O7 -119°; C4-C5-O8-C9 -167°; C5-O8-C9-C10 -174°", "delta_e_kcal_per_mol": 0.92}

**CC/C=C\[C@H](C=O)OC(C)=O**

{"conformer": "1", "shape": "C1-C2-C3-C4 -125°; C3-C4-C5-C6 -100°; C4-C5-C6-O7 -111°; C4-C5-O8-C9 -169°; C5-O8-C9-C10 -173°", "delta_e_kcal_per_mol": 0.00}
{"conformer": "2", "shape": "C1-C2-C3-C4 110°; C3-C4-C5-C6 -101°; C4-C5-C6-O7 -111°; C4-C5-O8-C9 -169°; C5-O8-C9-C10 -174°", "delta_e_kcal_per_mol": 0.05}
{"conformer": "3", "shape": "C1-C2-C3-C4 109°; C3-C4-C5-C6 69°; C4-C5-C6-O7 -115°; C4-C5-O8-C9 -166°; C5-O8-C9-C10 -174°", "delta_e_kcal_per_mol": 0.68}
{"conformer": "4", "shape": "C1-C2-C3-C4 -119°; C3-C4-C5-C6 65°; C4-C5-C6-O7 -115°; C4-C5-O8-C9 -166°; C5-O8-C9-C10 -175°", "delta_e_kcal_per_mol": 0.83}

**CC/C=C/[C@H](C=O)S(C)(=O)=O**

{"conformer": "1", "shape": "C1-C2-C3-C4 -1°; C3-C4-C5-C6 -155°; C4-C5-C6-O7 -25°; C4-C5-S8-C9 52°", "delta_e_kcal_per_mol": 0.00}
{"conformer": "2", "shape": "C1-C2-C3-C4 117°; C3-C4-C5-C6 -156°; C4-C5-C6-O7 -25°; C4-C5-S8-C9 53°", "delta_e_kcal_per_mol": 0.03}
{"conformer": "3", "shape": "C1-C2-C3-C4 -121°; C3-C4-C5-C6 -156°; C4-C5-C6-O7 -25°; C4-C5-S8-C9 52°", "delta_e_kcal_per_mol": 0.06}
{"conformer": "4", "shape": "C1-C2-C3-C4 0°; C3-C4-C5-C6 -127°; C4-C5-C6-O7 145°; C4-C5-S8-C9 -173°", "delta_e_kcal_per_mol": 0.54}
{"conformer": "5", "shape": "C1-C2-C3-C4 117°; C3-C4-C5-C6 -128°; C4-C5-C6-O7 145°; C4-C5-S8-C9 -173°", "delta_e_kcal_per_mol": 0.54}